**Conformers, computed (gas phase, atoms numbered as in the SMILES, hydrogens last, ±0.004 eV)**

**C[C@]1(Cl)CC[C@]2(N)N(CCO)CC[C@]21[N+](=O)[O-]**

conformer: shape, energy above the lowest (eV)
- 1: C5-C6-N7-H25 161°; C6-N8-C9-C10 -159°; N8-C9-C10-O11 57°; C9-C10-O11-H31 -43°; C13-C14-N15-O16 -173°; hydrogen bond O11-H···N8 2.30 Å, 0.000
- 2: C5-C6-N7-H25 39°; C6-N8-C9-C10 -73°; N8-C9-C10-O11 -54°; C9-C10-O11-H31 37°; C13-C14-N15-O16 -170°; hydrogen bond O11-H···N8 2.27 Å, 0.009
- 3: C5-C6-N7-H25 -178°; C6-N8-C9-C10 -161°; N8-C9-C10-O11 58°; C9-C10-O11-H31 -44°; C13-C14-N15-O16 13°, 0.078
- 4: C5-C6-N7-H25 -62°; C6-N8-C9-C10 -72°; N8-C9-C10-O11 -54°; C9-C10-O11-H31 37°; C13-C14-N15-O16 -167°; hydrogen bond O11-H···N8 2.27 Å, 0.087
- 5: C5-C6-N7-H25 179°; C6-N8-C9-C10 -59°; N8-C9-C10-O11 86°; C9-C10-O11-H31 -178°; C13-C14-N15-O16 -170°, 0.162

**C[C@]1(Cl)CC[C@]2(N)N(CCO)CC[C@@]21[N+](=O)[O-]**

- 1: C5-C6-N7-H25 58°; C6-N8-C9-C10 65°; N8-C9-C10-O11 -80°; C9-C10-O11-H31 70°; C13-C14-N15-O16 78°; hydrogen bond N7-H···O16 2.13 Å; hydrogen bond O11-H···N7 1.89 Å, 0.000
- 2: C5-C6-N7-H25 50°; C6-N8-C9-C10 -156°; N8-C9-C10-O11 52°; C9-C10-O11-H31 -35°; C13-C14-N15-O16 -100°; hydrogen bond N7-H···O17 2.10 Å; hydrogen bond O11-H···N8 2.18 Å, 0.047
- 3: C5-C6-N7-H25 54°; C6-N8-C9-C10 -161°; N8-C9-C10-O11 56°; C9-C10-O11-H31 -41°; C13-C14-N15-O16 -15°; hydrogen bond N7-H···O17 2.29 Å; hydrogen bond O11-H···N8 2.29 Å, 0.119
- 4: C5-C6-N7-H25 176°; C6-N8-C9-C10 -156°; N8-C9-C10-O11 54°; C9-C10-O11-H31 -38°; C13-C14-N15-O16 -28°; hydrogen bond O11-H···N8 2.22 Å, 0.146
- 5: C5-C6-N7-H25 -49°; C6-N8-C9-C10 -77°; N8-C9-C10-O11 -53°; C9-C10-O11-H31 33°; C13-C14-N15-O16 -100°; hydrogen bond N7-H···O17 2.15 Å; hydrogen bond O11-H···N8 2.21 Å, 0.149

**C[C@]1(Cl)CC[C@@]2(N)N(CCO)CC[C@]12[N+](=O)[O-]**

- 1: C5-C6-N7-H25 172°; C6-N8-C9-C10 161°; N8-C9-C10-O11 -58°; C9-C10-O11-H31 44°; C13-C14-N15-O16 -11°, 0.000
- 2: C5-C6-N7-H25 60°; C6-N8-C9-C10 58°; N8-C9-C10-O11 -86°; C9-C10-O11-H31 178°; C13-C14-N15-O16 170°, 0.070
- 3: C5-C6-N7-H25 -156°; C6-N8-C9-C10 73°; N8-C9-C10-O11 54°; C9-C10-O11-H31 -38°; C13-C14-N15-O16 169°; hydrogen bond O11-H···N8 2.29 Å, 0.095
- 4: C5-C6-N7-H25 54°; C6-N8-C9-C10 165°; N8-C9-C10-O11 179°; C9-C10-O11-H31 178°; C13-C14-N15-O16 -13°, 0.114